# Reaction thermochemistry, calculated (isolated molecules, 298.15 K, ±2 kJ/mol)

{"reaction": "O=[N+]([O-])C(S)C1CCC1 + ClCl (chlorine) ⇌ O=[N+]([O-])C(S)C1CCC1Cl + Cl (hydrogen chloride)", "type": "chlorination of a saturated carbon", "reaction_enthalpy_kj_per_mol": -130, "delta_g_kj_per_mol": -125}
{"reaction": "O=[N+]([O-])C(S)C1CCC1 + C (methane) ⇌ CC1CCC1 (methylcyclobutane) + O=[N+]([O-])CS", "type": "exchange of groups with methane", "reaction_enthalpy_kj_per_mol": 33, "delta_g_kj_per_mol": 24}
{"reaction": "O=[N+]([O-])C(S)C1CCC1 + [H][H] (hydrogen) ⇌ CCC(C)C(S)[N+](=O)[O-]", "type": "opening of the four-membered ring with hydrogen", "reaction_enthalpy_kj_per_mol": -142, "delta_g_kj_per_mol": -110}
{"reaction": "O=[N+]([O-])C(S)C1CCC1 + [H][H] (hydrogen) ⇌ CCCCC(S)[N+](=O)[O-]", "type": "opening of the four-membered ring with hydrogen", "reaction_enthalpy_kj_per_mol": -141, "delta_g_kj_per_mol": -112}